Computed reaction energies (gas phase, 298.15 K, ±0.017 to 0.04 eV)

| reaction | type | reaction enthalpy (eV) |
| --- | --- | --- |
| [C-]#[N+]C (methyl isocyanide) + ClCl (chlorine) ⇌ [C-]#[N+]CCl + Cl (hydrogen chloride) | chlorination of a saturated carbon | -0.987 |
| CC(N=O)c1ccc(C#N)cc1 + C (methane) ⇌ C#N (hydrogen cyanide) + Cc1ccc(C(C)N=O)cc1 | exchange of groups with methane | 0.365 |
| CC(=O)Nc1csc(OC(C)=O)n1 + C (methane) ⇌ CC (ethane) + CC(=O)Nc1csc(OC=O)n1 | exchange of groups with methane | 0.462 |
| C=CCOCOC + Br (hydrogen bromide) ⇌ COCOCC(C)Br | addition of hydrogen bromide to the C=C bond | -0.882 |
| CC1CCN(C(C)(C)C)C1 + ClCl (chlorine) ⇌ CC1CCN(C(C)(C)C)C1Cl + Cl (hydrogen chloride) | chlorination of a saturated carbon | -1.653 |
| O=C(CC1CCCCC1)c1ccccn1 + ClCl (chlorine) ⇌ O=C(CC1CCCC(Cl)C1)c1ccccn1 + Cl (hydrogen chloride) | chlorination of a saturated carbon | -1.283 |
| C#CCC(O)[Si](C)(C)C + C (methane) ⇌ C#C (acetylene) + CCC(O)[Si](C)(C)C | exchange of groups with methane | 0.377 |
| C=CCNC(=O)OCCc1ccccc1 + ClCl (chlorine) ⇌ C=CCNC(=O)OCC(Cl)c1ccccc1 + Cl (hydrogen chloride) | chlorination of a saturated carbon | -1.298 |